Computed geometry (gas phase, Å, at the energy minimum):

**C[C@@H]1CC[C@@H](NC(=O)[C@@]2(C(F)(F)NC(=O)c3cccnc3)CO2)N1, C15H18F2N4O3**

Rotational constants (GHz): 0.353, 0.134, 0.113

42
C[C@@H]1CC[C@@H](NC(=O)[C@@]2(C(F)(F)NC(=O)c3cccnc3)CO2)N1
H 2.2152 0.2421 -0.3830
H 4.9706 1.1386 0.8838
H 3.7407 -1.4258 2.9925
H -4.2496 3.7537 -0.7717
C -1.2773 -1.5862 0.9128
C 3.9546 -1.2412 1.9416
C -2.6309 2.2561 -3.8600
H 2.3226 0.1699 2.0350
C -3.2517 3.4984 -3.8538
H 5.0308 -1.1097 1.8414
C -2.5929 1.5250 -2.6815
H 2.3819 -2.1523 -0.8825
C 3.2283 0.0145 1.4333
O -3.9029 1.8042 0.7027
C 0.0137 -1.3365 0.1654
N -3.8231 4.0369 -2.7720
H -3.2942 4.0930 -4.7571
H -1.3200 -3.7086 0.3561
H -1.6697 0.1380 -0.7756
C -1.8522 -2.9321 0.8899
N 1.0948 -1.8819 0.7235
H -2.1212 0.5518 -2.6704
H 3.0488 -3.2318 1.5753
N 2.8894 -0.3672 0.0613
O -1.1759 -2.4242 2.0485
H 4.2807 -2.7670 0.4150
N -2.4297 0.2636 -0.1154
H 4.3352 1.5282 2.4927
C -3.2212 1.3955 -0.2085
H -2.1897 1.8719 -4.7677
C -3.7855 3.3227 -1.6480
H -2.9207 -3.0422 1.0047
C 3.4674 -2.3883 1.0279
F -1.5682 0.4443 2.0093
H 3.5101 2.1198 1.0526
O 0.0254 -0.6952 -0.8856
C 4.0617 1.2769 1.4681
C -2.1842 -0.3799 1.1142
F -3.3283 -0.7745 1.6979
C 2.4330 -1.7289 0.1182
H 0.9675 -2.3393 1.6127
C -3.1834 2.0675 -1.5437

**C[C@@H]1CC[C@@H](NC(=O)[C@]2(C(F)(F)NC(=O)c3cccnc3)CO2)N1, C15H18F2N4O3**

Rotational constants (GHz): 0.392, 0.118, 0.100

42
C[C@@H]1CC[C@@H](NC(=O)[C@]2(C(F)(F)NC(=O)c3cccnc3)CO2)N1
H -2.8874 1.9774 -0.0085
H 6.2550 0.4558 1.7840
C -0.8722 -1.5648 1.2219
C -3.5887 -0.5232 -1.1097
C 5.8230 0.3819 0.7853
O -4.1124 -1.5034 -1.5890
N -2.5737 -0.5852 -0.1761
H 5.4277 1.3612 0.5136
C -3.5873 2.0188 -0.8340
C -1.1642 -1.9081 2.6148
H -5.2940 0.1000 -3.0145
F -1.3092 -2.3544 -0.9239
N 1.3959 -0.7967 1.2182
H -1.9753 0.2225 -0.0323
F -2.8123 -2.7135 0.5895
H -2.1344 -2.3149 2.8598
H 3.5143 -1.6852 -0.7247
H 2.1825 1.0844 1.5505
H 5.1847 -1.6523 0.9580
C 2.8980 0.3538 -0.3781
H 2.0454 0.2613 -1.0451
H 4.6256 -0.5096 -1.4275
H 6.6269 0.1314 0.0934
C -4.8644 3.3500 -2.1705
N 3.6626 -0.4331 1.7312
C 0.1356 -0.4726 0.9390
N -3.9924 3.2472 -1.1659
O -0.2204 0.6273 0.5147
C -4.0257 0.8608 -1.4749
O -0.3536 -2.7530 1.7864
H 3.3145 1.3537 -0.4985
C -4.9413 0.9911 -2.5158
C -1.9311 -1.7968 0.1533
H 3.9786 0.1059 2.5221
H -0.6261 -1.3854 3.3950
C -5.3670 2.2587 -2.8723
C 4.7345 -0.6810 0.7493
H -6.0734 2.4082 -3.6753
C 2.5029 0.1532 1.0848
H -5.1769 4.3547 -2.4237
C 3.9758 -0.7083 -0.5779
H 1.6000 -1.7178 1.5735

**C[C@@H]1CC[C@H](NC(=O)[C@@]2(C(F)(F)NC(=O)c3cccnc3)CO2)N1, C15H18F2N4O3**

Rotational constants (GHz): 0.407, 0.119, 0.101

42
C[C@@H]1CC[C@H](NC(=O)[C@@]2(C(F)(F)NC(=O)c3cccnc3)CO2)N1
C 0.6197 -1.9619 0.4681
C 2.0156 -1.4593 0.8101
C 2.7767 1.3988 3.1087
H -0.8463 -0.0455 -3.7661
C -2.9846 -0.2247 -3.6586
C 1.5422 2.0404 3.1616
C 3.0690 0.1856 2.2831
H -0.7440 1.2864 -1.6680
F 2.7872 -2.4969 1.1788
H 0.8199 -3.8108 1.6408
C -1.7046 0.5904 -3.5381
H -3.8353 0.4687 -3.6824
H -3.9605 -1.7305 -4.8619
H -3.8972 -1.2693 -2.1007
C 2.5249 3.6068 4.6745
C -1.7083 0.9811 -2.0648
N 3.7188 3.0075 4.6333
H -1.6880 1.4434 -4.2125
H -3.0332 -0.5498 -5.7872
H 4.7946 1.4458 3.8173
H -2.8232 -0.0519 -0.4978
C 1.4174 3.1681 3.9608
N -2.9753 -0.9988 -2.4052
N 1.9494 -0.4775 1.8184
O 4.1982 -0.1926 2.0701
H -0.9595 -1.9968 -1.4753
H -2.1975 -1.8137 -4.8659
H -0.9061 -3.4017 1.1118
H 0.4804 3.7009 4.0277
C -3.0487 -1.1339 -4.8672
O -0.5571 0.0885 0.8546
C 3.8282 1.9292 3.8586
F 2.5664 -0.9726 -0.3381
O 0.6087 -3.1113 -0.3552
H 1.0473 -0.0182 1.8545
C 0.1591 -3.2456 0.9999
C -2.2307 -0.2865 -1.3819
N -1.1395 -1.1586 -0.9447
H 2.4559 4.4817 5.3078
H 0.6897 1.6987 2.5885
H -2.4196 1.7907 -1.8958
C -0.4104 -0.9039 0.1384

**C[C@@H]1CC[C@H](NC(=O)[C@]2(C(F)(F)NC(=O)c3cccnc3)CO2)N1, C15H18F2N4O3**

Rotational constants (GHz): 0.272, 0.233, 0.141

42
C[C@@H]1CC[C@H](NC(=O)[C@]2(C(F)(F)NC(=O)c3cccnc3)CO2)N1
C 2.9233 -1.0463 -2.1043
H 0.3915 -1.1723 0.8829
H 0.8140 -0.6047 -1.8745
C 3.3869 1.4756 -1.2092
C 1.8327 -0.2526 -1.7912
C -2.1003 -3.1193 0.1846
H 2.7943 -2.0578 -2.4614
N 4.4447 0.7227 -1.5176
H -1.4384 -1.0817 2.3065
N -0.4767 -1.4899 0.4672
H 5.0726 -1.1126 -2.1874
H -3.0197 2.9211 2.1225
C 0.3261 -3.6289 -0.4526
H 3.6077 2.4846 -0.8820
C 0.8931 1.8801 -0.9771
O -0.2030 1.6995 -1.4680
H 0.1794 -4.7086 -0.4336
C 0.0246 3.5678 0.5413
C -2.7763 -1.8707 0.7826
H 1.3663 -3.4250 -0.1973
H -3.3741 -1.3541 0.0328
C -1.2094 2.7330 0.8886
C -0.9236 1.3237 1.3414
C -0.6167 -2.9441 0.5130
O -2.3598 2.9199 0.0972
C 2.0698 1.0370 -1.3221
H -2.4569 0.6901 0.2165
H -2.3416 4.5220 1.4903
N 1.1184 2.8716 -0.0511
H -0.4339 -3.3275 1.5286
F -0.3582 4.5931 -0.2412
H -2.5002 -4.0494 0.5829
H -3.4295 -2.1040 1.6201
C 4.2012 -0.5163 -1.9503
H 0.1420 -3.2690 -1.4652
O 0.0745 1.0657 1.9981
N -1.8558 0.4208 0.9806
C -1.6103 -0.9807 1.2298
C -2.3749 3.4427 1.4274
H -2.2235 -3.1350 -0.8979
H 1.9082 2.7703 0.5645
F 0.5114 4.1091 1.6846

**C[C@@H]1CC[C@@H](NC(=O)NC2CCCC2)C[C@@H]1Br, C13H23BrN2O**

Rotational constants (GHz): 0.959, 0.123, 0.115

40
C[C@@H]1CC[C@@H](NC(=O)NC2CCCC2)C[C@@H]1Br
H 0.6902 2.3690 0.8988
C -0.8148 -1.0632 -1.8703
C -2.8019 -0.4476 -0.4685
H 5.2846 2.2750 1.7798
Br -3.4829 -3.1213 0.2514
C -3.8378 -3.2242 -2.9938
O 1.2267 -0.6888 0.6413
H -0.9724 -0.2078 -2.5380
C -1.5696 -2.2747 -2.4061
H -3.1427 -0.2097 0.5382
H 4.8232 3.7698 2.5699
H 3.1708 0.8033 0.9375
H 2.6398 3.7459 1.5038
C 2.5769 1.6057 1.3753
H 3.6552 3.1101 0.2061
N -0.6332 0.4984 0.0473
H -3.0272 0.4155 -1.1080
H -1.3453 -3.1508 -1.7922
C 3.3132 2.9294 1.2236
H 4.5422 1.1467 3.6616
H -4.6413 -1.4077 -1.0646
N 1.2986 1.5924 0.6941
C 3.8662 1.9594 3.4028
C -3.5771 -1.6278 -1.0308
H 0.2565 -1.2589 -1.8314
C -3.0775 -2.0446 -2.4098
H 2.3261 0.3852 3.1703
C 4.4491 2.8030 2.2394
H -3.2768 -1.1653 -3.0379
H -4.9152 -3.0611 -2.9551
H -1.0592 -1.4975 0.2122
H 1.6929 2.0251 3.2794
H -1.2405 -2.5056 -3.4207
H -3.6156 -4.1360 -2.4414
C 2.5171 1.4194 2.8935
H -0.8551 1.3598 -0.4268
H 3.7338 2.5586 4.3016
C -1.2983 -0.6853 -0.4734
H -3.5533 -3.3778 -4.0343
C 0.6749 0.3841 0.4753

**C[C@@H]1CC[C@@H](NC(=O)Nc2ccccc2)C[C@@H]1S(N)(=O)=O, C14H21N3O3S**

Rotational constants (GHz): 0.486, 0.154, 0.151

42
C[C@@H]1CC[C@@H](NC(=O)Nc2ccccc2)C[C@@H]1S(N)(=O)=O
C -0.7962 -1.5188 1.8815
H -0.8424 2.8100 -1.2597
H 0.9153 4.3523 -0.7156
C -0.4467 0.8797 1.5982
H -1.4400 -3.3987 2.0250
S 3.4535 1.0416 0.4322
N 3.9604 1.1188 -1.1381
O 3.8992 2.2309 1.0904
N -1.2539 -2.7023 1.3241
H -3.5438 -3.8860 0.7869
C 1.6791 1.0794 0.2821
C -1.7912 -2.9043 0.0394
O -0.4146 -1.4828 3.0371
H 1.4838 0.2029 2.2526
N -0.7941 -0.4295 1.0601
C -3.0106 -3.5686 -0.0992
C -1.6484 -2.7188 -2.3634
C 1.4541 3.6279 -0.1041
H 1.5269 2.0963 -1.5889
H 1.1720 3.7916 0.9345
H -1.3539 -0.4694 0.2262
C -1.1020 -2.4955 -1.1047
H 2.5177 3.8368 -0.1804
H -1.1064 -2.3962 -3.2412
H 1.4613 0.1311 -0.2179
C -3.5360 -3.8135 -1.3614
H 1.3127 1.9546 2.2228
C -2.8644 -3.3789 -2.4990
H -0.9336 2.9199 1.2107
O 3.8086 -0.2511 0.9281
H -0.8516 0.9498 2.6081
H 4.4633 0.2778 -1.3833
C -0.4007 2.0068 -0.6678
H -2.1315 1.7893 0.6161
H -3.2790 -3.5612 -3.4797
C 1.1174 2.2177 -0.5845
H -4.4795 -4.3323 -1.4537
C 1.0734 1.0364 1.6846
C -1.0570 1.9585 0.7108
H -0.6007 1.0771 -1.2096
H 4.5114 1.9502 -1.2968
H -0.1320 -2.0296 -1.0029